## Bonds broken and formed, calculated (gas phase, 298.15 K, bond dissociation enthalpies in kcal/mol, ±0.6 kcal/mol)

C=CC(CC(=O)O)OC(=O)COC(C)=O + hydrogen ([H][H]) -> C=CCOC(=O)COC(C)=O + acetic acid (CC(=O)O)
Broken: C-C in C=CC(CC(=O)O)OC(=O)COC(C)=O 70.8, H-H in hydrogen ([H][H]) 104.1
Formed: C-H in C=CCOC(=O)COC(C)=O 83.8, C-H in acetic acid (CC(=O)O) 98.6
ΔH = 174.9 - 182.4 = -7.5 kcal/mol